Deprotonation enthalpies (calculated, gas phase, 298.15 K, ±0.019 eV):

CC(C)BCC(N)=O:

| ion formed | atom | deprotonation enthalpy (eV) |
| --- | --- | --- |
| CC(C)B[CH-]C(N)=O | C | 14.787 |

CC(C)CBS:

| ion formed | atom | deprotonation enthalpy (eV) |
| --- | --- | --- |
| CC(C)CB[S-] | S | 14.756 |